Conformers (computed, isolated molecules, atoms numbered as in the SMILES, hydrogens last, machine-learned potential, ±0.4 kJ/mol)

CO/C=C\C[SiH3]

conformer: shape | energy above the lowest (kJ/mol)
1: C1-O2-C3-C4 -169°; C3-C4-C5-Si6 -97° | 0.0
2: C1-O2-C3-C4 147°; C3-C4-C5-Si6 -30° | 4.4
3: C1-O2-C3-C4 1°; C3-C4-C5-Si6 -98° | 15.4

O=C(CS)SCc1ccc(C(F)(F)F)cc1

1: O1-C2-C3-S4 66°; C2-C3-S4-H19 -56°; O1-C2-S5-C6 1°; C2-S5-C6-C7 87°; S5-C6-C7-C8 -97° | 0.0
2: O1-C2-C3-S4 -88°; C2-C3-S4-H19 -65°; O1-C2-S5-C6 8°; C2-S5-C6-C7 82°; S5-C6-C7-C8 79° | 1.3
3: O1-C2-C3-S4 -71°; C2-C3-S4-H19 58°; O1-C2-S5-C6 2°; C2-S5-C6-C7 -169°; S5-C6-C7-C8 -92° | 4.6
4: O1-C2-C3-S4 68°; C2-C3-S4-H19 -55°; O1-C2-S5-C6 -1°; C2-S5-C6-C7 170°; S5-C6-C7-C8 -83° | 4.7
5: O1-C2-C3-S4 -92°; C2-C3-S4-H19 -68°; O1-C2-S5-C6 3°; C2-S5-C6-C7 176°; S5-C6-C7-C8 91° | 6.9

CC(=O)Nc1ccnc(S)n1

1: C1-C2-N4-C5 177°; C2-N4-C5-C6 0°; N8-C9-S10-H18 0° | 0.0
2: C1-C2-N4-C5 178°; C2-N4-C5-C6 0°; N8-C9-S10-H18 -180° | 1.6
3: C1-C2-N4-C5 0°; C2-N4-C5-C6 -180°; N8-C9-S10-H18 0° | 13.5
4: C1-C2-N4-C5 1°; C2-N4-C5-C6 180°; N8-C9-S10-H18 -180° | 15.5
5: C1-C2-N4-C5 -1°; C2-N4-C5-C6 0°; N8-C9-S10-H18 -1° | 18.8

CO[C@H]1C(=O)NC(=O)[C@H]1C=O

1: C1-O2-C3-C4 77°; C7-C9-C10-O11 -146° | 0.0
2: C1-O2-C3-C4 77°; C7-C9-C10-O11 16° | 2.6
3: C1-O2-C3-C4 -45°; C7-C9-C10-O11 -149° | 15.2

C=Cc1c(N(CF)C(N)=O)n[nH]c1C=O

1: C1-C2-C3-C4 -140°; C3-C4-N5-C6 30°; C4-N5-C6-F7 -92°; C4-N5-C8-N9 -1°; N5-C8-N9-H21 -173°; hydrogen bond N9-H···N11 2.00 Å | 0.0
2: C1-C2-C3-C4 -136°; C3-C4-N5-C6 136°; C4-N5-C6-F7 -109°; C4-N5-C8-N9 172°; N5-C8-N9-H21 -173° | 3.0
3: C1-C2-C3-C4 -148°; C3-C4-N5-C6 -133°; C4-N5-C6-F7 108°; C4-N5-C8-N9 -172°; N5-C8-N9-H21 173° | 6.9

F[C@H]1CCC[C@@H]1Br

conformer: shape; energy above the lowest (kJ/mol)
1: differs in other angles; 0.0
2: differs in other angles; 4.0